A relaxed molecule: computed positions (Å); atoms in the order of the SMILES, hydrogens last

| atom | x (Å) | y (Å) | z (Å) |
| --- | --- | --- | --- |
| C1 | 2.642 | -3.718 | -3.222 |
| O2 | 1.664 | -3.963 | -2.228 |
| C3 | 1.263 | -2.899 | -1.487 |
| C4 | 1.747 | -1.602 | -1.640 |
| C5 | 1.261 | -0.587 | -0.821 |
| C6 | 0.302 | -0.834 | 0.157 |
| C7 | -0.199 | 0.252 | 1.023 |
| C8 | -0.514 | 0.016 | 2.365 |
| C9 | -0.975 | 1.041 | 3.185 |
| C10 | -1.130 | 2.326 | 2.680 |
| C11 | -0.832 | 2.554 | 1.342 |
| S12 | -1.002 | 4.198 | 0.650 |
| C13 | -2.793 | 4.142 | 0.474 |
| O14 | -0.451 | 4.156 | -0.724 |
| C15 | -0.365 | 1.546 | 0.518 |
| C16 | -0.172 | -2.146 | 0.293 |
| C17 | 0.296 | -3.164 | -0.515 |
| H18 | 2.825 | -4.673 | -3.703 |
| H19 | 2.282 | -3.001 | -3.961 |
| H20 | 3.568 | -3.350 | -2.779 |
| H21 | 2.498 | -1.370 | -2.379 |
| H22 | 1.659 | 0.413 | -0.939 |
| H23 | -0.366 | -0.972 | 2.779 |
| H24 | -1.198 | 0.839 | 4.223 |
| H25 | -1.468 | 3.133 | 3.317 |
| H26 | -3.249 | 4.014 | 1.453 |
| H27 | -3.040 | 3.314 | -0.187 |
| H28 | -3.095 | 5.089 | 0.034 |
| H29 | -0.146 | 1.783 | -0.516 |
| H30 | -0.936 | -2.364 | 1.027 |
| H31 | -0.078 | -4.173 | -0.420 |

Bonds of each atom but hydrogen, with their lengths:
C1: O2 1.416, H18 1.085, H19 1.091, H20 1.090
O2: C1 1.416, C3 1.357
C3: O2 1.357, C4 1.393, C17 1.396
C4: C3 1.393, C5 1.392, H21 1.079
C5: C4 1.392, C6 1.392, H22 1.083
C6: C5 1.392, C7 1.477, C16 1.402
C7: C6 1.477, C8 1.399, C15 1.399
C8: C7 1.399, C9 1.391, H23 1.081
C9: C8 1.391, C10 1.389, H24 1.081
C10: C9 1.389, C11 1.390, H25 1.082
C11: C10 1.390, S12 1.792, C15 1.383
S12: C11 1.792, C13 1.800, O14 1.481
C13: S12 1.800, H26 1.088, H27 1.088, H28 1.087
O14: S12 1.481
C15: C7 1.399, C11 1.383, H29 1.083
C16: C6 1.402, C17 1.381, H30 1.082
C17: C3 1.396, C16 1.381, H31 1.080

Double bond: S12=O14
Aromatic bonds: C3:C4, C3:C17, C4:C5, C5:C6, C6:C16, C7:C8, C7:C15, C8:C9, C9:C10, C10:C11, C11:C15, C16:C17

SMILES: COc1ccc(-c2cccc([S@](C)=O)c2)cc1